**Computed geometry (isolated molecules, Å, at the energy minimum)**

COC(=O)C/C=C/C(=O)CN(C)C, C9H15NO3:

28
COC(=O)C/C=C/C(=O)CN(C)C C9H15NO3
C 1.3992 -3.2402 3.8631
O 1.9207 -2.5800 2.7030
C 1.0165 -1.8634 2.0198
O -0.1412 -1.7706 2.3359
C 1.6568 -1.1871 0.8316
C 0.6454 -0.5700 -0.0748
C 0.6255 -0.7698 -1.3960
C -0.3735 -0.1835 -2.3108
O -0.3343 -0.4439 -3.4995
C -1.4760 0.7099 -1.7618
N -0.9652 1.9002 -1.0999
C -2.0647 2.6407 -0.5065
C -0.2463 2.7394 -2.0447
H 0.6171 -3.9385 3.5782
H 0.9912 -2.5128 4.5596
H 2.2405 -3.7633 4.3019
H 2.2888 -1.9045 0.3106
H 2.3217 -0.4176 1.2344
H -0.0838 0.0849 0.3815
H 1.3528 -1.4106 -1.8811
H -2.1307 0.9543 -2.6104
H -2.0554 0.1349 -1.0352
H -2.5729 2.0189 0.2289
H -2.8018 2.9645 -1.2571
H -1.6767 3.5247 -0.0037
H 0.5961 2.1935 -2.4664
H -0.8879 3.0736 -2.8737
H 0.1380 3.6163 -1.5270

Rotational constants (GHz): 1.432, 0.319, 0.286

COC(=O)C/C=C\C(=O)CN(C)C, C9H15NO3:

28
COC(=O)C/C=C\C(=O)CN(C)C C9H15NO3
C -3.6413 0.9830 1.6311
O -2.4494 0.8254 2.4074
C -1.5883 -0.0756 1.9193
O -1.8032 -0.7411 0.9393
C -0.3637 -0.1614 2.8037
C 0.8095 -0.8230 2.1468
C 1.3856 -0.4413 0.9996
C 0.9382 0.7209 0.2018
O 0.1840 1.5715 0.6385
C 1.4920 0.8295 -1.2065
N 1.5323 -0.4545 -1.8765
C 2.2549 -0.3505 -3.1308
C 0.1809 -0.9472 -2.1073
H -4.1899 0.0460 1.5824
H -4.2220 1.7426 2.1412
H -3.3887 1.3038 0.6239
H -0.6565 -0.7153 3.6964
H -0.1208 0.8528 3.1148
H 1.2121 -1.6980 2.6403
H 2.1969 -1.0234 0.5864
H 2.5137 1.2130 -1.1243
H 0.8920 1.5794 -1.7421
H 1.7780 0.3529 -3.8306
H 3.2732 -0.0132 -2.9433
H 2.2967 -1.3286 -3.6067
H -0.3564 -1.0419 -1.1642
H -0.3909 -0.2764 -2.7666
H 0.2313 -1.9294 -2.5737

Rotational constants (GHz): 1.440, 0.445, 0.405

COC(=O)C/C=C/C(=O)CNC(C)=O, C9H13NO4:

27
COC(=O)C/C=C/C(=O)CNC(C)=O C9H13NO4
C -4.3167 0.4445 3.5795
O -3.2170 -0.4499 3.3587
C -2.3123 -0.0040 2.4785
O -2.3975 1.0475 1.8994
C -1.1698 -0.9821 2.3377
C -0.3290 -0.6832 1.1420
C 0.0449 -1.6114 0.2566
C 0.8768 -1.3338 -0.9279
O 1.1727 -2.2295 -1.6976
C 1.3528 0.0828 -1.1712
N 2.1193 0.1236 -2.3819
C 2.6932 1.2767 -2.8002
C 3.4622 1.1955 -4.0947
O 2.5791 2.3156 -2.1705
H -3.9561 1.3930 3.9677
H -4.8500 0.6190 2.6493
H -4.9534 -0.0512 4.3023
H -1.5611 -1.9974 2.3161
H -0.5730 -0.8930 3.2501
H -0.0334 0.3509 1.0164
H -0.2582 -2.6460 0.3611
H 0.4925 0.7541 -1.2265
H 1.9492 0.4193 -0.3197
H 2.2293 -0.7439 -2.8791
H 4.4460 1.6311 -3.9424
H 2.9437 1.7941 -4.8406
H 3.5659 0.1776 -4.4632

Rotational constants (GHz): 1.509, 0.215, 0.193

COC(=O)C/C=C\C(=O)CNC(C)=O, C9H13NO4:

27
COC(=O)C/C=C\C(=O)CNC(C)=O C9H13NO4
C 2.6229 -0.5125 5.1235
O 2.2317 -0.3238 3.7581
C 0.9724 -0.6891 3.4849
O 0.2179 -1.1466 4.3049
C 0.6552 -0.4453 2.0313
C -0.7515 -0.8140 1.6922
C -1.3354 -0.6762 0.4932
C -0.6633 -0.1251 -0.6952
O 0.5037 0.2282 -0.7041
C -1.5166 -0.0136 -1.9371
N -0.7419 0.5303 -3.0112
C -1.3183 0.8541 -4.1946
C -0.4059 1.4779 -5.2201
O -2.5032 0.6559 -4.4060
H 1.9993 0.0894 5.7791
H 3.6565 -0.1921 5.1759
H 2.5279 -1.5583 5.4023
H 0.8624 0.5996 1.7972
H 1.3694 -1.0005 1.4211
H -1.3330 -1.2259 2.5074
H -2.3680 -0.9767 0.3721
H -1.9135 -1.0024 -2.1856
H -2.3869 0.6120 -1.7191
H 0.2219 0.7380 -2.8104
H -0.7161 2.5092 -5.3760
H 0.6404 1.4603 -4.9235
H -0.5279 0.9473 -6.1603

Rotational constants (GHz): 2.511, 0.191, 0.178

COC(=O)C/C=C\C(=O)COC(C)=O, C9H12O5:

26
COC(=O)C/C=C\C(=O)COC(C)=O C9H12O5
C -2.6792 1.3072 -4.3574
O -1.7921 0.7992 -3.3539
C -2.3517 0.6385 -2.1474
O -3.5026 0.9022 -1.9071
C -1.3515 0.0795 -1.1680
C -1.8871 0.0512 0.2256
C -1.1945 -0.2767 1.3250
C 0.2266 -0.6699 1.3175
O 0.8743 -0.8506 0.3076
C 0.8487 -0.8488 2.6932
O 2.2115 -1.2086 2.6004
C 3.0254 -0.1964 2.2159
C 4.4103 -0.6973 1.9552
O 2.6501 0.9405 2.1099
H -3.5043 0.6176 -4.5145
H -2.0798 1.3996 -5.2552
H -3.0749 2.2733 -4.0565
H -1.0754 -0.9230 -1.5008
H -0.4237 0.6474 -1.2324
H -2.9271 0.3333 0.3303
H -1.6892 -0.2385 2.2875
H 0.3481 -1.6641 3.2136
H 0.7215 0.0719 3.2638
H 4.3909 -1.3104 1.0559
H 5.0779 0.1444 1.8130
H 4.7477 -1.3213 2.7787

Rotational constants (GHz): 1.667, 0.241, 0.222

COC(=O)C/C=C\C(=O)CS(C)(=O)=O, C8H12O5S:

26
COC(=O)C/C=C\C(=O)CS(C)(=O)=O C8H12O5S
C 1.0734 3.3265 1.2143
O 1.8156 2.1088 1.3476
C 1.6005 1.2185 0.3748
O 0.8781 1.4205 -0.5680
C 2.4251 -0.0273 0.6184
C 2.0207 -1.1946 -0.2274
C 0.8151 -1.7807 -0.2406
C -0.3148 -1.3365 0.5949
O -0.2133 -0.5011 1.4755
C -1.6724 -1.9502 0.3120
S -2.3385 -1.4880 -1.2840
C -2.2048 0.2680 -1.2961
O -1.4668 -2.0186 -2.2914
O -3.7242 -1.8488 -1.2744
H 1.3686 3.9398 2.0571
H 1.3147 3.8173 0.2754
H 0.0076 3.1164 1.2471
H 3.4656 0.2363 0.4280
H 2.3376 -0.2603 1.6782
H 2.7699 -1.5917 -0.8998
H 0.6245 -2.5921 -0.9281
H -2.3825 -1.6353 1.0718
H -1.6245 -3.0388 0.2596
H -2.7754 0.6693 -0.4625
H -1.1576 0.5596 -1.2416
H -2.6422 0.5831 -2.2408

Rotational constants (GHz): 1.158, 0.362, 0.325